Distorted molecules: calculated positions (Å) and forces (kcal/mol/Å, ±0.2); atoms in the order of the SMILES, hydrogens last

## CC#CCC(=O)C(O)O

Energy above the relaxed shape: 15.9 kcal/mol

atom	x (Å)	y (Å)	z (Å)	Fx (kcal/mol/Å)	Fy (kcal/mol/Å)	Fz (kcal/mol/Å)
C1	-1.470	2.645	-1.404	31.6	-35.5	7.5
C2	-0.435	1.506	-1.178	-236.6	258.2	-50.4
C3	0.310	0.698	-1.022	196.4	-214.1	41.8
C4	1.254	-0.396	-0.802	0.7	-1.0	-0.4
C5	0.619	-1.518	-0.011	0.6	0.5	-0.6
O6	0.588	-2.662	-0.397	-0.1	-0.4	0.2
C7	0.054	-1.179	1.372	0.1	-0.2	-0.2
O8	-0.599	-2.267	1.913	-0.3	0.2	0.3
O9	1.198	-0.795	2.105	-0.1	0.3	0.3
H10	-0.996	3.619	-1.306	2.3	-2.8	0.4
H11	-2.274	2.582	-0.673	2.7	-2.6	0.2
H12	-1.908	2.575	-2.398	2.7	-2.6	0.7
H13	1.610	-0.808	-1.745	-0.2	0.2	0.8
H14	2.110	-0.038	-0.227	0.0	-0.2	0.0
H15	-0.656	-0.353	1.316	0.0	0.0	0.1
H16	-0.255	-3.050	1.462	0.2	-0.1	-0.3
H17	0.916	-0.626	3.007	0.1	0.0	-0.1

Bond to hydrogen, length, relaxed length, force on H away from its neighbour:
C1–H10 1.088 1.088 -1.5
C1–H11 1.088 1.088 -1.7
C1–H12 1.088 1.088 -1.6
C4–H13 1.089 1.089 -0.8
C4–H14 1.092 1.092 -0.1
C7–H15 1.091 1.091 0.0
O8–H16 0.967 0.967 0.3
O9–H17 0.960 0.960 -0.1

## COCC#CCN

Energy above the relaxed shape: 6.0 kcal/mol

atom	x (Å)	y (Å)	z (Å)	Fx (kcal/mol/Å)	Fy (kcal/mol/Å)	Fz (kcal/mol/Å)
C1	-0.401	2.465	1.023	11.9	34.3	19.4
O2	-1.209	1.466	1.532	-21.1	-18.9	-11.3
C3	-1.733	0.656	0.497	37.1	-53.4	22.2
C4	-0.665	-0.186	-0.177	-35.5	32.3	24.3
C5	0.245	-0.772	-0.690	22.9	-17.7	-13.4
C6	1.331	-1.578	-1.288	-31.1	-13.6	-6.6
N7	1.722	-2.766	-0.534	-37.8	-32.2	-29.7
H8	-0.918	3.073	0.290	-6.7	4.9	-4.3
H9	0.488	2.085	0.542	10.1	-5.6	0.3
H10	-0.144	3.113	1.894	1.0	-10.6	-18.2
H11	-2.262	1.154	-0.256	-15.5	32.0	-24.0
H12	-2.442	-0.020	0.967	0.7	-0.9	3.1
H13	1.024	-1.863	-2.312	2.5	-1.7	12.6
H14	2.188	-0.982	-1.422	25.3	19.7	-1.2
H15	1.947	-2.517	0.384	13.6	14.3	35.6
H16	0.889	-3.386	-0.407	22.6	16.9	-8.7

Bond to hydrogen, length, relaxed length, force on H away from its neighbour:
C1–H8 1.084 1.094 8.9
C1–H9 1.080 1.092 10.2
C1–H10 1.116 1.086 -20.1
C3–H11 1.046 1.096 40.3
C3–H12 1.087 1.088 1.4
C6–H13 1.106 1.090 -11.9
C6–H14 1.052 1.089 31.9
N7–H15 0.977 1.011 40.2
N7–H16 1.046 1.012 -29.1